Effects of one substituent, calculated (gas phase, 298.15 K, ±0.02 eV):

Bond dissociation enthalpy:

substituent: molecule; product; bond dissociation enthalpy (eV)
bromo: O=C(O)CCCCCBr; O=C(O)CCC[CH]CBr + [H]; 4.170
methylthio: CSCCCCCC(=O)O; CSC[CH]CCCC(=O)O + [H]; 4.189
carbamoyl: NC(=O)CCCCCC(=O)O; NC(=O)C[CH]CCCC(=O)O + [H]; 4.212
amino: NCCCCCC(=O)O; NC[CH]CCCC(=O)O + [H]; 4.309
ethynyl: C#CCCCCCC(=O)O; C#CC[CH]CCCC(=O)O + [H]; 4.341

substituent: molecule; product; bond dissociation enthalpy (eV)
dimethylamino: CCc1cnc(N(C)C)cn1; CCc1cnc(N(C)C)[c]n1 + [H]; 4.487
amino: CCc1cnc(N)cn1; CCc1cnc(N)[c]n1 + [H]; 4.565
methylthio: CCc1cnc(SC)cn1; CCc1cnc(SC)[c]n1 + [H]; 4.621
mercapto: CCc1cnc(S)cn1; CCc1cnc(S)[c]n1 + [H]; 4.630
acetamido: CCc1cnc(NC(C)=O)cn1; CCc1cnc(NC(C)=O)[c]n1 + [H]; 4.706

Hydrogenation of the C=O bond with [H][H]:

substituent: molecule; product; reaction enthalpy (eV)
methylsulfonyl: CC(=O)OCC(=O)CS(C)(=O)=O; CC(=O)OCC(O)CS(C)(=O)=O; -0.772
cyclopropyl: CC(=O)OCC(=O)CC1CC1; CC(=O)OCC(O)CC1CC1; -0.724
benzyl: CC(=O)OCC(=O)CCc1ccccc1; CC(=O)OCC(O)CCc1ccccc1; -0.708
2-hydroxyethyl: CC(=O)OCC(=O)CCCO; CC(=O)OCC(O)CCCO; -0.667
aminomethyl: CC(=O)OCC(=O)CCN; CC(=O)OCC(O)CCN; -0.663